Reaction energies, computed (isolated molecules, 298.15 K, ±3 kJ/mol)

reaction: type | ΔH (kJ/mol) | ΔG (kJ/mol)
- CCc1nnsn1 + chlorine, ClCl ⇌ ClCCc1nnsn1 + hydrogen chloride, Cl: chlorination of a saturated carbon | -114.9 | -112.0
- CCc1nnsn1 + chlorine, ClCl ⇌ CC(Cl)c1nnsn1 + hydrogen chloride, Cl: chlorination of a saturated carbon | -113.4 | -110.1
- C=CC(C)OC(C)=O + hydrogen bromide, Br ⇌ CC(=O)OC(C)C(C)Br: addition of hydrogen bromide to the C=C bond | -82.2 | -34.8
- C=CC(C)OC(C)=O + hydrogen chloride, Cl ⇌ CC(=O)OC(C)CCCl: addition of hydrogen chloride to the C=C bond | -68.7 | -22.5
- C=CC(C)OC(C)=O + chlorine, ClCl ⇌ C=CC(C)OC(=O)CCl + hydrogen chloride, Cl: chlorination of a saturated carbon | -97.0 | -93.3
- C=CC(C)OC(C)=O + methane, C ⇌ C=CC(C)OC=O + ethane, CC: exchange of groups with methane | 41.7 | 41.2
- C=CC(C)OC(C)=O + hydrogen, [H][H] ⇌ CCC(C)OC(C)=O: hydrogenation of the C=C bond | -133.5 | -96.8
- C=CC(C)OC(C)=O + chlorine, ClCl ⇌ C=CC(C)(Cl)OC(C)=O + hydrogen chloride, Cl: chlorination of a saturated carbon | -115.3 | -109.8
- C=CC(C)OC(C)=O + water, O ⇌ CC(=O)OC(C)CCO: addition of water to the C=C bond | -53.7 | -1.9
- C=CC(C)OC(C)=O + hydrogen chloride, Cl ⇌ CC(=O)OC(C)C(C)Cl: addition of hydrogen chloride to the C=C bond | -74.2 | -27.4
- C=CC1COC(C(C)(C)C)C1 + water, O ⇌ CC(C)(C)C1CC(CCO)CO1: addition of water to the C=C bond | -33.3 | 15.0
- C=CC1COC(C(C)(C)C)C1 + 1,3-butadiene, C=CC=C ⇌ CC(C)(C)C1CC(C2CC=CCC2)CO1: Diels-Alder reaction with 1,3-butadiene | -165.2 | -100.8
- C=CC1COC(C(C)(C)C)C1 + hydrogen chloride, Cl ⇌ CC(Cl)C1COC(C(C)(C)C)C1: addition of hydrogen chloride to the C=C bond | -73.1 | -27.8
- C=CC1COC(C(C)(C)C)C1 + chlorine, ClCl ⇌ C=CC1COC(C(C)(C)C)C1Cl + hydrogen chloride, Cl: chlorination of a saturated carbon | -123.4 | -118.8
- C=CC1COC(C(C)(C)C)C1 + hydrogen bromide, Br ⇌ CC(Br)C1COC(C(C)(C)C)C1: addition of hydrogen bromide to the C=C bond | -81.7 | -34.0
- C=CC1COC(C(C)(C)C)C1 + hydrogen, [H][H] ⇌ CCC1COC(C(C)(C)C)C1: hydrogenation of the C=C bond | -125.0 | -88.7
- C=CC1COC(C(C)(C)C)C1 + water, O ⇌ CC(O)C1COC(C(C)(C)C)C1: addition of water to the C=C bond | -50.2 | -3.5
- C=CC1COC(C(C)(C)C)C1 + methane, C ⇌ C=CC1COC(C(C)C)C1 + ethane, CC: exchange of groups with methane | 20.1 | 13.2
- CN(C)c1cc2ccc(CO)cc2o1 + chlorine, ClCl ⇌ CN(CCl)c1cc2ccc(CO)cc2o1 + hydrogen chloride, Cl: chlorination of a saturated carbon | -134.9 | -130.9
- CN(C)c1cc2ccc(CO)cc2o1 + chlorine, ClCl ⇌ CN(C)c1cc2ccc(C(O)Cl)cc2o1 + hydrogen chloride, Cl: chlorination of a saturated carbon | -139.9 | -135.7
- CN(C)c1cc2ccc(CO)cc2o1 + chlorine, ClCl ⇌ CN(C)c1cc2ccc(CO)c(Cl)c2o1 + hydrogen chloride, Cl: chlorination of the aromatic ring | -119.5 | -115.9
- CN(C)c1cc2ccc(CO)cc2o1 + chlorine, ClCl ⇌ CN(C)c1oc2cc(CO)ccc2c1Cl + hydrogen chloride, Cl: chlorination of the aromatic ring | -100.9 | -98.9
- CN(C)c1cc2ccc(CO)cc2o1 + nitric acid, O[N+](=O)[O-] ⇌ CN(C)c1cc2ccc(CO)c([N+](=O)[O-])c2o1 + water, O: nitration of the aromatic ring with nitric acid | -113.6 | -104.4
- CN(C)c1cc2ccc(CO)cc2o1 + methane, C ⇌ methanol, CO + Cc1ccc2cc(N(C)C)oc2c1: exchange of groups with methane | 21.6 | 11.6
- CN(C)c1cc2ccc(CO)cc2o1 + nitric acid, O[N+](=O)[O-] ⇌ CN(C)c1cc2c([N+](=O)[O-])cc(CO)cc2o1 + water, O: nitration of the aromatic ring with nitric acid | -132.7 | -127.0
- CN(C)c1cc2ccc(CO)cc2o1 ⇌ CN(C)c1cc2ccc(C=O)cc2o1 + hydrogen, [H][H]: loss of hydrogen from the alcohol | 49.6 | 14.9
- COC(CO)OC ⇌ COC(C=O)OC + hydrogen, [H][H]: loss of hydrogen from the alcohol | 92.7 | 55.1
- COC(CO)OC + methane, C ⇌ ethanol, CCO + COCOC: exchange of groups with methane | 27.5 | 19.6
- COC(CO)OC ⇌ C=C(OC)OC + water, O: loss of water | 21.1 | -20.7
- COC(CO)OC + chlorine, ClCl ⇌ COC(OC)C(O)Cl + hydrogen chloride, Cl: chlorination of a saturated carbon | -136.8 | -133.5
- COC(CO)OC + chlorine, ClCl ⇌ COC(CO)OCCl + hydrogen chloride, Cl: chlorination of a saturated carbon | -127.6 | -124.8
- COC(CO)OC + methane, C ⇌ methanol, CO + COC(C)OC: exchange of groups with methane | 22.3 | 14.2
- CC(C)(C)c1c[nH]c2cc(N)ccc12 + nitric acid, O[N+](=O)[O-] ⇌ CC(C)(C)c1c[nH]c2cc(N)c([N+](=O)[O-])cc12 + water, O: nitration of the aromatic ring with nitric acid | -138.8 | -131.1
- CC(C)(C)c1c[nH]c2cc(N)ccc12 + methane, C ⇌ ethane, CC + CC(C)c1c[nH]c2cc(N)ccc12: exchange of groups with methane | 21.0 | 14.3
- CC(C)(C)c1c[nH]c2cc(N)ccc12 + chlorine, ClCl ⇌ CC(C)(CCl)c1c[nH]c2cc(N)ccc12 + hydrogen chloride, Cl: chlorination of a saturated carbon | -122.3 | -119.7
- CC(C)(C)c1c[nH]c2cc(N)ccc12 + chlorine, ClCl ⇌ CC(C)(C)c1c[nH]c2cc(N)c(Cl)cc12 + hydrogen chloride, Cl: chlorination of the aromatic ring | -127.1 | -124.4
- CC(C)(C)c1c[nH]c2cc(N)ccc12 + chlorine, ClCl ⇌ CC(C)(C)c1c[nH]c2cc(N)cc(Cl)c12 + hydrogen chloride, Cl: chlorination of the aromatic ring | -109.6 | -105.4
- CC(C)(C)c1c[nH]c2cc(N)ccc12 + nitric acid, O[N+](=O)[O-] ⇌ CC(C)(C)c1c[nH]c2cc(N)cc([N+](=O)[O-])c12 + water, O: nitration of the aromatic ring with nitric acid | -100.4 | -93.1
- C#Cc1cccnc1CC + chlorine, ClCl ⇌ C#Cc1cccnc1C(C)Cl + hydrogen chloride, Cl: chlorination of a saturated carbon | -120.6 | -116.9
- C#Cc1cccnc1CC + nitric acid, O[N+](=O)[O-] ⇌ C#Cc1ccc([N+](=O)[O-])nc1CC + water, O: nitration of the aromatic ring with nitric acid | -120.2 | -114.5
- C#Cc1cccnc1CC + chlorine, ClCl ⇌ C#Cc1c(Cl)ccnc1CC + hydrogen chloride, Cl: chlorination of the aromatic ring | -119.2 | -117.0
- C#Cc1cccnc1CC + hydrogen, [H][H] ⇌ C=Cc1cccnc1CC: hydrogenation of the C#C bond to C=C | -165.0 | -127.4
- C#Cc1cccnc1CC + methane, C ⇌ C#Cc1cccnc1C + ethane, CC: exchange of groups with methane | 10.7 | 6.1
- C#Cc1cccnc1CC + chlorine, ClCl ⇌ C#Cc1cccnc1CCCl + hydrogen chloride, Cl: chlorination of a saturated carbon | -119.3 | -117.2
- C#Cc1cccnc1CC + nitric acid, O[N+](=O)[O-] ⇌ C#Cc1cc([N+](=O)[O-])cnc1CC + water, O: nitration of the aromatic ring with nitric acid | -117.5 | -112.0
- C#Cc1cccnc1CC + chlorine, ClCl ⇌ C#Cc1cc(Cl)cnc1CC + hydrogen chloride, Cl: chlorination of the aromatic ring | -117.7 | -115.9
- C=CCCO[SiH2]Br + hydrogen bromide, Br ⇌ BrCCCCO[SiH2]Br: addition of hydrogen bromide to the C=C bond | -73.5 | -27.0
- C=CCCO[SiH2]Br + methane, C ⇌ 1-butene, C=CCC + CO[SiH2]Br: exchange of groups with methane | 24.3 | 12.9
- C=CCCO[SiH2]Br + water, O ⇌ OCCCCO[SiH2]Br: addition of water to the C=C bond | -39.5 | 11.6
- C=CCCO[SiH2]Br + chlorine, ClCl ⇌ C=CCC(Cl)O[SiH2]Br + hydrogen chloride, Cl: chlorination of a saturated carbon | -138.1 | -134.1
- C=CCCO[SiH2]Br + methane, C ⇌ ethylene, C=C + CCCO[SiH2]Br: exchange of groups with methane | 19.5 | 15.4
- C=CCCO[SiH2]Br + chlorine, ClCl ⇌ C=CC(Cl)CO[SiH2]Br + hydrogen chloride, Cl: chlorination of a saturated carbon | -122.8 | -120.1
- C=CCCO[SiH2]Br + bromine, BrBr ⇌ BrCC(Br)CCO[SiH2]Br: addition of bromine to the C=C bond | -122.6 | -69.5
- C=CCCO[SiH2]Br + hydrogen chloride, Cl ⇌ CC(Cl)CCO[SiH2]Br: addition of hydrogen chloride to the C=C bond | -79.1 | -32.1
- CSCC=NCO + methane, C ⇌ CC=NCO + dimethyl sulfide, CSC: exchange of groups with methane | 15.3 | 7.7
- CSCC=NCO + hydrogen, [H][H] ⇌ CSCCNCO: hydrogenation of the C=N bond | -93.3 | -54.8
- CSCC=NCO + chlorine, ClCl ⇌ OCN=CCSCCl + hydrogen chloride, Cl: chlorination of a saturated carbon | -110.6 | -107.8
- CSCC=NCO + methane, C ⇌ C=NCO + CCSC: exchange of groups with methane | 39.4 | 30.9
- CSCC=NCO + chlorine, ClCl ⇌ CSC(Cl)C=NCO + hydrogen chloride, Cl: chlorination of a saturated carbon | -109.8 | -108.3
- CSCC=NCO + hydrogen peroxide, OO ⇌ CS(=O)CC=NCO + water, O: oxidation of the sulfur atom with hydrogen peroxide | -216.6 | -203.6
- CSCC=NCO ⇌ CSCC=NC=O + hydrogen, [H][H]: loss of hydrogen from the alcohol | 58.2 | 23.0
- C=CCCC(O)=C[N+](=O)[O-] + hydrogen, [H][H] ⇌ CCCCC(O)=C[N+](=O)[O-]: hydrogenation of the C=C bond | -126.8 | -90.9
- C=CCCC(O)=C[N+](=O)[O-] + methane, C ⇌ propene, C=CC + CCC(O)=C[N+](=O)[O-]: exchange of groups with methane | 10.9 | 1.5
- C=CCCC(O)=C[N+](=O)[O-] + hydrogen chloride, Cl ⇌ C=CCCC(O)(Cl)C[N+](=O)[O-]: addition of hydrogen chloride to the C=C bond | -28.1 | 15.7
- C=CCCC(O)=C[N+](=O)[O-] + chlorine, ClCl ⇌ C=CC(Cl)CC(O)=C[N+](=O)[O-] + hydrogen chloride, Cl: chlorination of a saturated carbon | -122.5 | -119.6
- C=CCCC(O)=C[N+](=O)[O-] + hydrogen, [H][H] ⇌ C=CCCC(O)C[N+](=O)[O-]: hydrogenation of the C=C bond | -72.7 | -39.3
- C=CCCC(O)=C[N+](=O)[O-] + hydrogen bromide, Br ⇌ C=CCCC(O)C(Br)[N+](=O)[O-]: addition of hydrogen bromide to the C=C bond | 3.5 | 46.1
- C=CCCC(O)=C[N+](=O)[O-] + bromine, BrBr ⇌ O=[N+]([O-])C=C(O)CCC(Br)CBr: addition of bromine to the C=C bond | -120.2 | -69.2
- C=CCCC(O)=C[N+](=O)[O-] + water, O ⇌ C=CCCC(O)C(O)[N+](=O)[O-]: addition of water to the C=C bond | -10.8 | 37.3
- C#CCC(CC=O)C1CO1 + methane, C ⇌ acetylene, C#C + CCC(CC=O)C1CO1: exchange of groups with methane | 36.7 | 36.1
- C#CCC(CC=O)C1CO1 + chlorine, ClCl ⇌ C#CCC(CC=O)C1OC1Cl + hydrogen chloride, Cl: chlorination of a saturated carbon | -127.0 | -125.4
- C#CCC(CC=O)C1CO1 + hydroxylamine, NO ⇌ C#CCC(CC=NO)C1CO1 + water, O: oxime formation | -51.8 | -47.2
- C#CCC(CC=O)C1CO1 + water, O ⇌ C#CCC(CC(O)O)C1CO1: hydration of the carbonyl group | -32.7 | 17.9
- C#CCC(CC=O)C1CO1 + methanol, CO ⇌ C#CCC(CC(O)OC)C1CO1: addition of methanol to the carbonyl group | -52.3 | 3.8
- C#CCC(CC=O)C1CO1 + water, O ⇌ C#CCC(CC=O)C(O)CO: opening of the epoxide with water | -94.0 | -44.2
- C#CCC(CC=O)C1CO1 + hydrogen peroxide, OO ⇌ C#CCC(CC(=O)O)C1CO1 + water, O: oxidation of the C(=O)-H group with hydrogen peroxide | -370.0 | -364.5
- C#CCC(CC=O)C1CO1 + hydrogen cyanide, C#N ⇌ C#CCC(CC(O)C#N)C1CO1: addition of hydrogen cyanide to the carbonyl group | -60.0 | -10.6
- CC(=O)Oc1cc(C2CC2)ccn1 + chlorine, ClCl ⇌ O=C(CCl)Oc1cc(C2CC2)ccn1 + hydrogen chloride, Cl: chlorination of a saturated carbon | -94.4 | -90.2
- CC(=O)Oc1cc(C2CC2)ccn1 + chlorine, ClCl ⇌ CC(=O)Oc1cc(C2CC2)cc(Cl)n1 + hydrogen chloride, Cl: chlorination of the aromatic ring | -127.0 | -124.7
- CC(=O)Oc1cc(C2CC2)ccn1 + nitric acid, O[N+](=O)[O-] ⇌ CC(=O)Oc1cc(C2CC2)cc([N+](=O)[O-])n1 + water, O: nitration of the aromatic ring with nitric acid | -119.1 | -113.0
- CC(=O)Oc1cc(C2CC2)ccn1 + chlorine, ClCl ⇌ CC(=O)Oc1cc(C2CC2Cl)ccn1 + hydrogen chloride, Cl: chlorination of a saturated carbon | -115.2 | -112.7
- CC(=O)Oc1cc(C2CC2)ccn1 + water, O ⇌ acetic acid, CC(=O)O + Oc1cc(C2CC2)ccn1: hydrolysis of the C(=O)-O bond | -29.9 | -34.3
- CC(=O)Oc1cc(C2CC2)ccn1 + methane, C ⇌ ethane, CC + O=COc1cc(C2CC2)ccn1: exchange of groups with methane | 39.5 | 37.2
- CC(=O)Oc1cc(C2CC2)ccn1 + nitric acid, O[N+](=O)[O-] ⇌ CC(=O)Oc1nccc(C2CC2)c1[N+](=O)[O-] + water, O: nitration of the aromatic ring with nitric acid | -97.1 | -90.2
- CC(=O)Oc1cc(C2CC2)ccn1 + hydrogen, [H][H] ⇌ CCCc1ccnc(OC(C)=O)c1: opening of the three-membered ring with hydrogen | -148.0 | -117.0